Reaction energies, calculated (gas phase, 298.15 K, machine-learned potential, ±3 kJ/mol)

reaction: reaction enthalpy (kJ/mol); Gibbs energy of reaction (kJ/mol)
- N#Cc1cc(C(=O)O)ccn1 → 2-cyanopyridine (N#Cc1ccccn1) + carbon dioxide (O=C=O): -27.6; -72.1
- N#Cc1cc(C(=O)O)ccn1 + chlorine (ClCl) → N#Cc1cc(C(=O)O)c(Cl)cn1 + hydrogen chloride (Cl): -96.0; -93.5
- N#Cc1cc(C(=O)O)ccn1 + chlorine (ClCl) → N#Cc1cc(C(=O)O)cc(Cl)n1 + hydrogen chloride (Cl): -120.6; -118.5
- N#Cc1cc(C(F)(F)F)ccn1 + chlorine (ClCl) → N#Cc1cc(C(F)(F)F)c(Cl)cn1 + hydrogen chloride (Cl): -104.7; -101.9
- N#Cc1cc(C(F)(F)F)ccn1 + nitric acid (O[N+](=O)[O-]) → N#Cc1cc(C(F)(F)F)c([N+](=O)[O-])cn1 + water (O): -76.1; -69.7
- N#Cc1cc(C(F)(F)F)ccn1 + nitric acid (O[N+](=O)[O-]) → N#Cc1nccc(C(F)(F)F)c1[N+](=O)[O-] + water (O): -64.4; -58.7
- N#Cc1cc(C(N)=O)ccn1 + water (O) → ammonia (N) + N#Cc1cc(C(=O)O)ccn1: 3.4; 4.2
- N#Cc1cc(C(N)=O)ccn1 + chlorine (ClCl) → N#Cc1nccc(C(N)=O)c1Cl + hydrogen chloride (Cl): -102.6; -99.9
- N#Cc1cc(C(N)=O)ccn1 + nitric acid (O[N+](=O)[O-]) → N#Cc1cc(C(N)=O)cc([N+](=O)[O-])n1 + water (O): -105.7; -100.2
- N#Cc1cc(C2CC2)ccn1 + hydrogen ([H][H]) → CCCc1ccnc(C#N)c1: -147.8; -116.5
- N#Cc1cc(C2CC2)ccn1 + water (O) → NC(=O)c1cc(C2CC2)ccn1: -103.2; -55.2
- N#Cc1cc(C2CC2)ccn1 + chlorine (ClCl) → N#Cc1cc(C2CC2Cl)ccn1 + hydrogen chloride (Cl): -112.7; -110.4
- N#Cc1cc(C2CC2)ccn1 + chlorine (ClCl) → N#Cc1cc(C2(Cl)CC2)ccn1 + hydrogen chloride (Cl): -108.7; -105.8
- N#Cc1cc(Cc2ccccc2)ccn1 + chlorine (ClCl) → N#Cc1cc(C(Cl)c2ccccc2)ccn1 + hydrogen chloride (Cl): -112.2; -109.0
- N#Cc1cc(Cc2ccccc2)ccn1 + chlorine (ClCl) → N#Cc1nccc(Cc2ccccc2)c1Cl + hydrogen chloride (Cl): -115.5; -112.6
- N#Cc1cc(Cc2ccccc2)ccn1 + nitric acid (O[N+](=O)[O-]) → N#Cc1cc(Cc2cccc([N+](=O)[O-])c2)ccn1 + water (O): -124.1; -116.6
- N#Cc1cc(Cc2ccccc2)ccn1 + water (O) → NC(=O)c1cc(Cc2ccccc2)ccn1: -102.8; -54.8
- N#Cc1cc(F)ccn1 + chlorine (ClCl) → N#Cc1cc(F)cc(Cl)n1 + hydrogen chloride (Cl): -120.4; -118.4
- N#Cc1cc(F)ccn1 + water (O) → NC(=O)c1cc(F)ccn1: -106.9; -59.2
- N#Cc1cc(F)ccn1 + nitric acid (O[N+](=O)[O-]) → N#Cc1cc(F)cc([N+](=O)[O-])n1 + water (O): -103.0; -97.5
- N#Cc1cc(N)ccn1 + nitric acid (O[N+](=O)[O-]) → N#Cc1cc(N)c([N+](=O)[O-])cn1 + water (O): -120.8; -115.2
- N#Cc1cc(N)ccn1 + water (O) → NC(=O)c1cc(N)ccn1: -103.3; -55.8
- N#Cc1cc(N)ccn1 + chlorine (ClCl) → N#Cc1cc(N)c(Cl)cn1 + hydrogen chloride (Cl): -122.0; -119.7
- N#Cc1cc(O)ccn1 + chlorine (ClCl) → N#Cc1cc(O)cc(Cl)n1 + hydrogen chloride (Cl): -122.7; -120.7
- N#Cc1cc(O)ccn1 + water (O) → NC(=O)c1cc(O)ccn1: -106.8; -59.0
- N#Cc1cc(O)ccn1 + nitric acid (O[N+](=O)[O-]) → N#Cc1cc(O)cc([N+](=O)[O-])n1 + water (O): -108.6; -103.0
- N#Cc1cc(O)ccn1 + nitric acid (O[N+](=O)[O-]) → N#Cc1cc(O)c([N+](=O)[O-])cn1 + water (O): -123.2; -115.7
- N#Cc1cc(S)ccn1 + nitric acid (O[N+](=O)[O-]) → N#Cc1cc(S)c([N+](=O)[O-])cn1 + water (O): -99.0; -91.8
- N#Cc1cc(S)ccn1 + chlorine (ClCl) → N#Cc1nccc(S)c1Cl + hydrogen chloride (Cl): -112.3; -109.3
- N#Cc1cc(S)ccn1 + nitric acid (O[N+](=O)[O-]) → N#Cc1cc(S)cc([N+](=O)[O-])n1 + water (O): -107.3; -101.5
- N#Cc1cc([N+](=O)[O-])ccn1 + chlorine (ClCl) → N#Cc1nccc([N+](=O)[O-])c1Cl + hydrogen chloride (Cl): -85.1; -83.3
- N#Cc1cc([N+](=O)[O-])ccn1 + nitric acid (O[N+](=O)[O-]) → N#Cc1cc([N+](=O)[O-])cc([N+](=O)[O-])n1 + water (O): -96.6; -91.1
- N#Cc1cc([N+](=O)[O-])ccn1 + water (O) → NC(=O)c1cc([N+](=O)[O-])ccn1: -108.6; -60.9
- N#Cc1cc([N+](=O)[O-])ccn1 + 3 hydrogen ([H][H]) → N#Cc1cc(N)ccn1 + 2 water (O): -492.5; -478.7
- N#Cc1ccnc(Br)c1 + chlorine (ClCl) → N#Cc1cc(Br)ncc1Cl + hydrogen chloride (Cl): -108.5; -106.4
- N#Cc1ccnc(Br)c1 + chlorine (ClCl) → N#Cc1ccnc(Br)c1Cl + hydrogen chloride (Cl): -104.1; -101.6
- N#Cc1ccnc(Br)c1 + nitric acid (O[N+](=O)[O-]) → N#Cc1ccnc(Br)c1[N+](=O)[O-] + water (O): -71.5; -67.0
- N#Cc1ccnc(Br)c1 + hydrogen chloride (Cl) → N#Cc1ccnc(Cl)c1 + hydrogen bromide (Br): 2.1; 2.2
- N#Cc1ccnc(C(N)=O)c1 + nitric acid (O[N+](=O)[O-]) → N#Cc1ccnc(C(N)=O)c1[N+](=O)[O-] + water (O): -66.0; -60.0
- N#Cc1ccnc(C(N)=O)c1 + chlorine (ClCl) → N#Cc1cc(Cl)nc(C(N)=O)c1 + hydrogen chloride (Cl): -122.1; -120.1
- N#Cc1ccnc(C(N)=O)c1 + chlorine (ClCl) → N#Cc1cc(C(N)=O)ncc1Cl + hydrogen chloride (Cl): -110.2; -108.2
- N#Cc1ccnc(C(N)=O)c1 + water (O) → ammonia (N) + N#Cc1ccnc(C(=O)O)c1: 19.4; 21.1